Isomers of C5H7FOS (computed, gas phase, 298.15 K, ±0.8 kJ/mol):

isomer	relative enthalpy (kJ/mol)
O=C(/C=C/CS)CF	0
O=C(/C=C\CS)CF	4